Reaction energies, computed (gas phase, 298.15 K, ±2 to 5 kJ/mol)

| reaction | type | heat of reaction (kJ/mol) |
| --- | --- | --- |
| CC1(C=NO)CCOC1 + ClCl → CC1(C=NO)COC(Cl)C1 + Cl | chlorination of a saturated carbon | -140 |
| CC1(C=NO)CCOC1 + [H][H] → CC1(CNO)CCOC1 | hydrogenation of the C=N bond | -58 |
| CC1(C=NO)CCOC1 + ClCl → CC1(C=NO)COCC1Cl + Cl | chlorination of a saturated carbon | -122 |
| CC1(C=NO)CCOC1 + C → C=NO + CC1(C)CCOC1 | exchange of groups with methane | 25 |
| N#CNc1cc(C(O)c2nncs2)cc([N+](=O)[O-])c1COCN + O[N+](=O)[O-] → N#CNc1cc(C(O)c2nncs2)c([N+](=O)[O-])c([N+](=O)[O-])c1COCN + O | nitration of the aromatic ring with nitric acid | -92 |
| N#CNc1cc(C(O)c2nncs2)cc([N+](=O)[O-])c1COCN + O → NCOCc1c(NC(N)=O)cc(C(O)c2nncs2)cc1[N+](=O)[O-] | addition of water to the C≡N bond | -136 |
| N#CNc1cc(C(O)c2nncs2)cc([N+](=O)[O-])c1COCN + ClCl → N#CNc1cc(C(O)(Cl)c2nncs2)cc([N+](=O)[O-])c1COCN + Cl | chlorination of a saturated carbon | -127 |
| N#CNc1cc(C(O)c2nncs2)cc([N+](=O)[O-])c1COCN + C → Cc1cc(NC#N)c(COCN)c([N+](=O)[O-])c1 + OCc1nncs1 | exchange of groups with methane | 16 |
| N#CNc1cc(C(O)c2nncs2)cc([N+](=O)[O-])c1COCN + ClCl → N#CNc1cc(C(O)c2nncs2)c(Cl)c([N+](=O)[O-])c1COCN + Cl | chlorination of the aromatic ring | -110 |
| N#CNc1cc(C(O)c2nncs2)cc([N+](=O)[O-])c1COCN → N#CNc1cc(C(=O)c2nncs2)cc([N+](=O)[O-])c1COCN + [H][H] | loss of hydrogen from the alcohol | 64 |
| N#CNc1cc(C(O)c2nncs2)cc([N+](=O)[O-])c1COCN + ClCl → N#CNc1c(Cl)c(C(O)c2nncs2)cc([N+](=O)[O-])c1COCN + Cl | chlorination of the aromatic ring | -100 |
| N#CNc1cc(C(O)c2nncs2)cc([N+](=O)[O-])c1COCN + O[N+](=O)[O-] → N#CNc1cc(C(O)c2nnc([N+](=O)[O-])s2)cc([N+](=O)[O-])c1COCN + O | nitration of the aromatic ring with nitric acid | -82 |
| N#Cc1cccc(OCF)c1 + C → C#N + Cc1cccc(OCF)c1 | exchange of groups with methane | 34 |
| N#Cc1cccc(OCF)c1 + O[N+](=O)[O-] → N#Cc1cc(OCF)cc([N+](=O)[O-])c1 + O | nitration of the aromatic ring with nitric acid | -114 |
| N#Cc1cccc(OCF)c1 + O[N+](=O)[O-] → N#Cc1cc(OCF)ccc1[N+](=O)[O-] + O | nitration of the aromatic ring with nitric acid | -99 |
| N#Cc1cccc(OCF)c1 + ClCl → N#Cc1cc(Cl)cc(OCF)c1 + Cl | chlorination of the aromatic ring | -116 |
| N#Cc1cccc(OCF)c1 + O → NC(=O)c1cccc(OCF)c1 | addition of water to the C≡N bond | -76 |
| N#Cc1cccc(OCF)c1 + ClCl → N#Cc1cccc(OC(F)Cl)c1 + Cl | chlorination of a saturated carbon | -121 |
| N#Cc1cccc(OCF)c1 + ClCl → N#Cc1cccc(OCF)c1Cl + Cl | chlorination of the aromatic ring | -106 |
| Nc1cocc1N + O[N+](=O)[O-] → Nc1coc([N+](=O)[O-])c1N + O | nitration of the aromatic ring with nitric acid | -137 |
| Nc1cocc1N + ClCl → Nc1coc(Cl)c1N + Cl | chlorination of the aromatic ring | -118 |
| O=C1OC(F)CC1O + ClCl → O=C1OC(F)CC1(O)Cl + Cl | chlorination of a saturated carbon | -124 |
| O=C1OC(F)CC1O → O=C1CC(F)OC1=O + [H][H] | loss of hydrogen from the alcohol | 101 |
| O=C1OC(F)CC1O + ClCl → O=C1OC(F)C(Cl)C1O + Cl | chlorination of a saturated carbon | -99 |
| O=C1OC(F)CC1O → O=C1C=CC(F)O1 + O | loss of water | 42 |
| NCOCC1CC1 + [H][H] → CCCCOCN | opening of the three-membered ring with hydrogen | -153 |
| NCOCC1CC1 + C → CC1CC1 + COCN | exchange of groups with methane | 22 |
| NCOCC1CC1 + ClCl → NC(Cl)OCC1CC1 + Cl | chlorination of a saturated carbon | -141 |
| NCOCC1CC1 + [H][H] → CC(C)COCN | opening of the three-membered ring with hydrogen | -160 |
| NCOCC1CC1 + ClCl → NCOCC1(Cl)CC1 + Cl | chlorination of a saturated carbon | -125 |
| CS(=O)(=O)CC(N)CCc1ccccc1 + ClCl → CS(=O)(=O)CC(N)CC(Cl)c1ccccc1 + Cl | chlorination of a saturated carbon | -120 |
| CS(=O)(=O)CC(N)CCc1ccccc1 + O[N+](=O)[O-] → CS(=O)(=O)CC(N)CCc1ccccc1[N+](=O)[O-] + O | nitration of the aromatic ring with nitric acid | -119 |
| CS(=O)(=O)CC(N)CCc1ccccc1 + C → CCCc1ccccc1 + CS(=O)(=O)CCN | exchange of groups with methane | 29 |
| CS(=O)(=O)CC(N)CCc1ccccc1 + ClCl → CS(=O)(=O)CC(N)CCc1ccc(Cl)cc1 + Cl | chlorination of the aromatic ring | -120 |
| CS(=O)(=O)CC(N)CCc1ccccc1 + ClCl → CS(=O)(=O)C(Cl)C(N)CCc1ccccc1 + Cl | chlorination of a saturated carbon | -112 |
| CS(=O)(=O)CC(N)CCc1ccccc1 + C → CC(N)CS(C)(=O)=O + CCc1ccccc1 | exchange of groups with methane | 15 |
| CS(=O)(=O)CC(N)CCc1ccccc1 + ClCl → CS(=O)(=O)CC(N)CCc1cccc(Cl)c1 + Cl | chlorination of the aromatic ring | -118 |
| CS(=O)(=O)CC(N)CCc1ccccc1 + O[N+](=O)[O-] → CS(=O)(=O)CC(N)CCc1cccc([N+](=O)[O-])c1 + O | nitration of the aromatic ring with nitric acid | -127 |
| CC=CC(=O)OO + Cl → CC(Cl)CC(=O)OO | addition of hydrogen chloride to the C=C bond | -53 |
| CC=CC(=O)OO + Br → CC(Br)CC(=O)OO | addition of hydrogen bromide to the C=C bond | -61 |
| CC=CC(=O)OO + C → C=CC(=O)OO + CC | exchange of groups with methane | 28 |
| CC=CC(=O)OO + [H][H] → CCCC(=O)OO | hydrogenation of the C=C bond | -113 |
| CC=CC(=O)OO + O → CC(O)CC(=O)OO | addition of water to the C=C bond | -43 |
| CC=CC(=O)OO + ClCl → O=C(C=CCCl)OO + Cl | chlorination of a saturated carbon | -107 |
| CC=CC(=O)OO + C → C=CC + CC(=O)OO | exchange of groups with methane | 24 |
| CC=CC(=O)OO + Cl → CCC(Cl)C(=O)OO | addition of hydrogen chloride to the C=C bond | -34 |